## Enthalpies of isomers (computed, gas phase, 298.15 K, ±0.018 eV)

### C14H17N3O

{"isomer": "CC[C@H]1CNC[C@@H]1Oc1cccc2nccnc12", "enthalpy_above_the_lowest_of_these_ev": 0.021}
{"isomer": "CC[C@H]1CNC[C@H]1Oc1cccc2nccnc12", "enthalpy_above_the_lowest_of_these_ev": 0.000}

### C10H12OS

{"isomer": "C(=C\\C1CC1)/OCc1cccs1", "enthalpy_above_the_lowest_of_these_ev": 2.477}
{"isomer": "CC#C[C@H](CO)Cc1cccs1", "enthalpy_above_the_lowest_of_these_ev": 2.150}
{"isomer": "C[S@](=O)c1ccc(C2CC2)cc1", "enthalpy_above_the_lowest_of_these_ev": 1.874}
{"isomer": "C/C=C/c1cccc([S@](C)=O)c1", "enthalpy_above_the_lowest_of_these_ev": 1.434}
{"isomer": "C=CCC/C(O)=C/c1cccs1", "enthalpy_above_the_lowest_of_these_ev": 1.428}
{"isomer": "COc1ccc(/C=C/CS)cc1", "enthalpy_above_the_lowest_of_these_ev": 1.215}
{"isomer": "CC[C@H](C=O)/C=C/c1cccs1", "enthalpy_above_the_lowest_of_these_ev": 1.180}
{"isomer": "O=C[C@H]1CC[C@H](c2cccs2)C1", "enthalpy_above_the_lowest_of_these_ev": 0.693}
{"isomer": "CS[C@H]1COc2ccccc2C1", "enthalpy_above_the_lowest_of_these_ev": 0.456}
{"isomer": "CSCC(=O)c1ccc(C)cc1", "enthalpy_above_the_lowest_of_these_ev": 0.257}
{"isomer": "CCCC(=O)c1cccc(S)c1", "enthalpy_above_the_lowest_of_these_ev": 0.216}
{"isomer": "CC(=O)SCCc1ccccc1", "enthalpy_above_the_lowest_of_these_ev": 0.000}